Calculated positions (Å), relaxed positions (Å), forces (eV/Å, ±0.009) and work on the way back, half of force times distance (eV), a distorted molecule. Atoms in the order of the SMILES, hydrogens last

**O=C[C@@H]1C[C@H]1/C=C/[C@@H]1CO1**

atom x y z x0 y0 z0 Fx Fy Fz work
O1 -2.272 -1.095 -3.046 -2.228 -1.116 -3.107 0.454 0.249 0.087 0.005
C2 -2.258 -1.670 -1.974 -2.287 -1.679 -2.036 -1.349 -0.885 -0.912 0.052
C3 -2.064 -1.012 -0.696 -2.030 -1.005 -0.748 1.071 1.599 0.050 0.023
C4 -2.317 0.499 -0.674 -2.333 0.470 -0.665 1.047 -1.306 2.041 0.020
C5 -0.885 0.060 -0.652 -0.910 0.037 -0.745 -2.005 -0.658 -4.882 0.260
C6 -0.043 0.097 0.477 -0.046 0.124 0.441 -3.177 -0.018 -0.398 0.012
C7 1.193 0.289 0.364 1.275 0.308 0.392 9.192 1.170 1.750 0.412
C8 2.203 0.420 1.671 2.111 0.417 1.597 -2.733 -0.570 -3.872 0.270
C9 3.452 1.163 1.562 3.370 1.165 1.583 -1.835 -1.286 1.006 0.085
O10 3.411 -0.281 1.606 3.377 -0.260 1.548 0.418 0.091 -0.397 0.005
H11 -2.581 -2.746 -1.992 -2.536 -2.751 -1.982 0.554 0.448 0.440 0.014
H12 -2.168 -1.576 0.198 -2.144 -1.605 0.144 -0.207 -0.377 0.492 -0.010
H13 -2.737 0.862 -1.558 -2.766 0.905 -1.553 -0.379 0.704 -1.124 0.018
H14 -2.637 0.894 0.275 -2.694 0.841 0.283 -0.492 0.082 -0.010 0.012
H15 -0.458 0.160 -1.720 -0.432 0.160 -1.706 -0.213 -0.281 2.018 0.011
H16 -0.532 0.053 1.392 -0.534 0.039 1.408 -0.591 -0.194 1.842 0.017
H17 1.860 0.397 -0.540 1.788 0.382 -0.560 -1.495 -0.268 0.581 0.050
H18 1.612 0.332 2.535 1.595 0.314 2.545 -0.201 0.041 1.469 0.009
H19 3.665 1.555 2.507 3.739 1.606 2.501 1.204 1.004 0.820 0.068
H20 3.632 1.648 0.651 3.684 1.645 0.664 0.735 0.458 -1.001 0.012

Sum of the work: 1.342 eV. Energy above the relaxed shape: 1.396 eV